Calculated geometry of FC(F)c1nc(/C=N/C2CCCCCC2)cc2ccncc12, C17H19F2N3 (isolated molecules, Å, at the energy minimum)

41
C17H19F2N3
F 3.770 0.344 -4.761
C 3.222 -0.674 -4.046
F 4.113 -1.701 -4.083
C 2.965 -0.247 -2.625
N 1.708 -0.324 -2.263
C 1.378 0.032 -0.989
C -0.055 -0.093 -0.664
N -0.488 0.085 0.517
C -1.921 -0.067 0.732
C -2.151 -1.175 1.762
C -3.496 -1.878 1.580
C -4.728 -1.073 1.979
C -4.851 0.311 1.345
C -3.810 1.303 1.868
C -2.467 1.305 1.139
C 2.300 0.474 -0.073
C 3.654 0.568 -0.455
C 4.686 1.018 0.401
C 5.965 1.070 -0.080
N 6.322 0.712 -1.344
C 5.374 0.293 -2.149
C 4.008 0.197 -1.769
H 2.299 -0.988 -4.526
H -0.701 -0.357 -1.506
H -2.403 -0.381 -0.205
H -2.048 -0.778 2.775
H -1.356 -1.912 1.634
H -3.585 -2.173 0.530
H -3.489 -2.804 2.157
H -5.614 -1.662 1.734
H -4.734 -0.947 3.066
H -5.847 0.697 1.572
H -4.794 0.238 0.255
H -3.650 1.098 2.930
H -4.212 2.316 1.819
H -1.715 1.781 1.772
H -2.540 1.913 0.235
H 1.974 0.741 0.923
H 4.462 1.314 1.416
H 6.776 1.411 0.548
H 5.677 0.013 -3.149

Rotational constants (GHz): 0.608, 0.105, 0.096